**Tautomers (computed, gas phase, 298.15 K, ±0.5 kcal/mol)**

| tautomer A | tautomer B | ΔH (A to B) (kcal/mol) | ΔG (A to B) (kcal/mol) |
| --- | --- | --- | --- |
| CC(=O)CC=NCC(C)C | CC(O)=CC=NCC(C)C | 6.2 | 6.5 |
| CC(=O)CC=NCC(C)C | CC(=O)C=CNCC(C)C | -7.7 | -7.4 |
| CC(=O)CC=NCC(C)C | C=C(O)C=CNCC(C)C | 11.1 | 12.0 |
| CC(=O)CC=NCC(C)C | C=C(O)CC=NCC(C)C | 9.6 | 10.5 |
| NCC1COC1=O | NCC1=C(O)OC1 | 31.8 | 31.7 |
| CSc1cc(C(C)(C)C)[nH]n1 | CSc1cc(C(C)(C)C)n[nH]1 | 0.4 | 0.3 |
| CC(=O)C1CCCC(C(C)=O)O1 | C=C(O)C1CCCC(C(C)=O)O1 | 11.1 | 11.6 |
| CC(=O)C1CCCC(C(C)=O)O1 | C=C(O)C1CCCC(C(=C)O)O1 | 21.9 | 23.1 |
| CC(=O)C1CCCC(C(C)=O)O1 | C=C(O)C1CCCC(=C(C)O)O1 | 18.7 | 19.4 |
| CC(=O)C1CCCC(C(C)=O)O1 | CC(O)=C1CCCC(=C(C)O)O1 | 18.7 | 18.7 |